Calculated effects of one substituent (isolated molecules, 298.15 K, from a machine-learned potential, ±0.5 kcal/mol)

Bond dissociation enthalpy

{"substituent": "vinyl", "molecule": "C=CC(NCC(C)=O)C(=O)O", "product": "C=C[CH]NCC(C)=O + O=[C]O", "bond_dissociation_enthalpy_kcal_per_mol": 69.4}
{"substituent": "methylsulfonyl", "molecule": "CC(=O)CNC(C(=O)O)S(C)(=O)=O", "product": "CC(=O)CN[CH]S(C)(=O)=O + O=[C]O", "bond_dissociation_enthalpy_kcal_per_mol": 78.8}
{"substituent": "phenoxy", "molecule": "CC(=O)CNC(Oc1ccccc1)C(=O)O", "product": "CC(=O)CN[CH]Oc1ccccc1 + O=[C]O", "bond_dissociation_enthalpy_kcal_per_mol": 82.3}
{"substituent": "tert-butyl", "molecule": "CC(=O)CNC(C(=O)O)C(C)(C)C", "product": "CC(=O)CN[CH]C(C)(C)C + O=[C]O", "bond_dissociation_enthalpy_kcal_per_mol": 84.4}
{"substituent": "H", "molecule": "CC(=O)CNCC(=O)O", "product": "[CH2]NCC(C)=O + O=[C]O", "bond_dissociation_enthalpy_kcal_per_mol": 84.6}
{"substituent": "2-hydroxyethyl", "molecule": "CC(=O)CNC(CCO)C(=O)O", "product": "CC(=O)CN[CH]CCO + O=[C]O", "bond_dissociation_enthalpy_kcal_per_mol": 84.6}
{"substituent": "acetoxy", "molecule": "CC(=O)CNC(OC(C)=O)C(=O)O", "product": "CC(=O)CN[CH]OC(C)=O + O=[C]O", "bond_dissociation_enthalpy_kcal_per_mol": 85.8}

{"substituent": "propynyl", "molecule": "CC#CCC(C)OC(=O)CCOC", "product": "CC#CCC(C)[O] + COCC[C]=O", "bond_dissociation_enthalpy_kcal_per_mol": 101.1}
{"substituent": "methoxycarbonyl", "molecule": "COCCC(=O)OC(C)CC(=O)OC", "product": "COCC[C]=O + COC(=O)CC(C)[O]", "bond_dissociation_enthalpy_kcal_per_mol": 101.7}
{"substituent": "2-hydroxyethyl", "molecule": "COCCC(=O)OC(C)CCCO", "product": "COCC[C]=O + CC([O])CCCO", "bond_dissociation_enthalpy_kcal_per_mol": 101.7}
{"substituent": "difluoromethyl", "molecule": "COCCC(=O)OC(C)CC(F)F", "product": "COCC[C]=O + CC([O])CC(F)F", "bond_dissociation_enthalpy_kcal_per_mol": 101.8}
{"substituent": "H", "molecule": "COCCC(=O)OC(C)C", "product": "COCC[C]=O + CC(C)[O]", "bond_dissociation_enthalpy_kcal_per_mol": 101.9}
{"substituent": "chloromethyl", "molecule": "COCCC(=O)OC(C)CCCl", "product": "COCC[C]=O + CC([O])CCCl", "bond_dissociation_enthalpy_kcal_per_mol": 102.0}
{"substituent": "phenyl", "molecule": "COCCC(=O)OC(C)Cc1ccccc1", "product": "COCC[C]=O + CC([O])Cc1ccccc1", "bond_dissociation_enthalpy_kcal_per_mol": 102.2}
{"substituent": "methylsulfonyl", "molecule": "COCCC(=O)OC(C)CS(C)(=O)=O", "product": "COCC[C]=O + CC([O])CS(C)(=O)=O", "bond_dissociation_enthalpy_kcal_per_mol": 102.9}

Deprotonation enthalpy

{"substituent": "nitro", "molecule": "CC(C)(C[N+](=O)[O-])C(=O)O", "product": "CC(C)([CH-][N+](=O)[O-])C(=O)O", "deprotonation_enthalpy_kcal_per_mol": 334.2}
{"substituent": "carboxy", "molecule": "CC(C)(CC(=O)O)C(=O)O", "product": "CC(C)([CH-]C(=O)O)C(=O)O", "deprotonation_enthalpy_kcal_per_mol": 346.5}
{"substituent": "methoxycarbonyl", "molecule": "COC(=O)CC(C)(C)C(=O)O", "product": "COC(=O)[CH-]C(C)(C)C(=O)O", "deprotonation_enthalpy_kcal_per_mol": 349.7}
{"substituent": "carbamoyl", "molecule": "CC(C)(CC(N)=O)C(=O)O", "product": "CC(C)([CH-]C(N)=O)C(=O)O", "deprotonation_enthalpy_kcal_per_mol": 351.2}
{"substituent": "methylsulfonyl", "molecule": "CC(C)(CS(C)(=O)=O)C(=O)O", "product": "CC(C)([CH-]S(C)(=O)=O)C(=O)O", "deprotonation_enthalpy_kcal_per_mol": 353.5}
{"substituent": "cyano", "molecule": "CC(C)(CC#N)C(=O)O", "product": "CC(C)([CH-]C#N)C(=O)O", "deprotonation_enthalpy_kcal_per_mol": 359.8}
{"substituent": "acetyl", "molecule": "CC(=O)CC(C)(C)C(=O)O", "product": "CC(=O)[CH-]C(C)(C)C(=O)O", "deprotonation_enthalpy_kcal_per_mol": 360.1}